Bond lengths and angles (computed, gas phase, atoms numbered as in the SMILES, hydrogens last)

FC(F)[C@@]12SCC[C@@H]1CCCC[C@H]2Sc1ncno1:

bond	length (Å)
F1-C2	1.364
C2-F3	1.355
C2-C4	1.533
C4-S5	1.840
S5-C6	1.818
C6-C7	1.521
C7-C8	1.534
C8-C9	1.536
C9-C10	1.528
C10-C11	1.521
C11-C12	1.524
C12-C13	1.536
C13-S14	1.837
S14-C15	1.728
C15:N16	1.301
N16:C17	1.374
C17:N18	1.299
N18:O19	1.410
C8-C4	1.552
O19:C15	1.336
C13-C4	1.547
C2-H20	1.090
C6-H21	1.089
C6-H22	1.087
C7-H23	1.085
C7-H24	1.091
C8-H25	1.093
C9-H26	1.094
C9-H27	1.092
C10-H28	1.094
C10-H29	1.092
C11-H30	1.093
C11-H31	1.092
C12-H32	1.089
C12-H33	1.088
C13-H34	1.088
C17-H35	1.076

angle	value (degrees)
F1-C2-F3	105.8
F1-C2-C4	110.6
F3-C2-C4	112.2
C2-C4-S5	107.3
C2-C4-C8	111.1
C2-C4-C13	110.6
S5-C4-C8	106.1
S5-C4-C13	107.7
C8-C4-C13	113.7
C4-S5-C6	94.9
S5-C6-C7	105.9
C6-C7-C8	107.3
C7-C8-C9	110.2
C7-C8-C4	106.4

FC(F)[C@@]12SCC[C@H]1CCCC[C@@H]2Sc1ncno1:

bond	length (Å)
F1-C2	1.358
C2-F3	1.356
C2-C4	1.527
C4-S5	1.835
S5-C6	1.815
C6-C7	1.517
C7-C8	1.526
C8-C9	1.530
C9-C10	1.540
C10-C11	1.529
C11-C12	1.530
C12-C13	1.532
C13-S14	1.828
S14-C15	1.732
C15:N16	1.298
N16:C17	1.372
C17:N18	1.299
N18:O19	1.411
C8-C4	1.547
O19:C15	1.336
C13-C4	1.549
C2-H20	1.088
C6-H21	1.089
C6-H22	1.087
C7-H23	1.091
C7-H24	1.090
C8-H25	1.094
C9-H26	1.092
C9-H27	1.092
C10-H28	1.093
C10-H29	1.090
C11-H30	1.094
C11-H31	1.091
C12-H32	1.090
C12-H33	1.093
C13-H34	1.089
C17-H35	1.076

angle	value (degrees)
F1-C2-F3	107.3
F1-C2-C4	110.1
F3-C2-C4	111.5
C2-C4-S5	107.9
C2-C4-C8	111.9
C2-C4-C13	107.9
S5-C4-C8	106.5
S5-C4-C13	110.1
C8-C4-C13	112.6
C4-S5-C6	94.4
S5-C6-C7	105.4
C6-C7-C8	106.3
C7-C8-C9	111.7
C7-C8-C4	107.8

c1cc(NC[C@@]23CCOC[C@@H]2CCN3)c2ncncc2c1:

bond	length (Å)
C1:C2	1.412
C2:C3	1.386
C3-N4	1.363
N4-C5	1.437
C5-C6	1.527
C6-C7	1.537
C7-C8	1.521
C8-O9	1.414
O9-C10	1.416
C10-C11	1.519
C11-C12	1.532
C12-C13	1.540
C13-N14	1.474
C3:C15	1.434
C15:N16	1.358
N16:C17	1.311
C17:N18	1.357
N18:C19	1.314
C19:C20	1.412
C20:C21	1.415
C21:C1	1.370
C11-C6	1.535
C20:C15	1.408
N14-C6	1.464
C1-H22	1.081
C2-H23	1.080
N4-H24	1.011
C5-H25	1.100
C5-H26	1.093
C7-H27	1.094
C7-H28	1.092
C8-H29	1.088
C8-H30	1.098
C10-H31	1.098
C10-H32	1.089
C11-H33	1.091
C12-H34	1.088
C12-H35	1.089
C13-H36	1.089
C13-H37	1.093
N14-H38	1.012
C17-H39	1.082
C19-H40	1.085
C21-H41	1.081

angle	value (degrees)
C2-C1-C21	121.7
C1-C2-C3	121.2
C2-C3-N4	124.5
C2-C3-C15	117.8
N4-C3-C15	117.7
C3-N4-C5	121.9
N4-C5-C6	110.5
C5-C6-C7	109.9
C5-C6-C11	113.3
C5-C6-N14	109.2
C7-C6-C11	109.6
C7-C6-N14	113.3
C11-C6-N14	101.3
C6-C7-C8	112.3

C#CCc1cc(OC(N)=O)c(SCOC)c(C(N)=O)c1SC:

bond	length (Å)
C1#C2	1.205
C2-C3	1.464
C3-C4	1.512
C4:C5	1.390
C5:C6	1.383
C6-O7	1.381
O7-C8	1.368
C8-N9	1.355
C8=O10	1.202
C6:C11	1.396
C11-S12	1.767
S12-C13	1.860
C13-O14	1.386
O14-C15	1.420
C11:C16	1.400
C16-C17	1.508
C17-N18	1.350
C17=O19	1.219
C16:C20	1.401
C20-S21	1.775
S21-C22	1.811
C20:C4	1.402
C1-H23	1.062
C3-H24	1.090
C3-H25	1.089
C5-H26	1.081
N9-H27	1.002
N9-H28	1.003
C13-H29	1.084
C13-H30	1.091
C15-H31	1.091
C15-H32	1.092
C15-H33	1.085
N18-H34	1.004
N18-H35	1.002
C22-H36	1.086
C22-H37	1.088
C22-H38	1.086

angle	value (degrees)
C1-C2-C3	178.9
C2-C3-C4	111.9
C3-C4-C5	119.0
C3-C4-C20	122.0
C5-C4-C20	119.0
C4-C5-C6	120.7
C5-C6-O7	117.6
C5-C6-C11	121.6
O7-C6-C11	120.6
C6-O7-C8	115.8
O7-C8-N9	109.2
O7-C8-O10	124.2
N9-C8-O10	126.4
C6-C11-S12	120.5